Bond dissociation enthalpy by substituent, computed (gas phase, 298.15 K, from a machine-learned potential, ±2 kJ/mol)

substituent	molecule	product	bond dissociation enthalpy (kJ/mol)
isopropyl	CC(C)c1ncccc1Br	CC(C)c1nc[c]cc1Br + [H]	474.2
ethyl	CCc1ncccc1Br	CCc1nc[c]cc1Br + [H]	474.2
aminomethyl	NCc1ncccc1Br	NCc1nc[c]cc1Br + [H]	475.0
hydroxymethyl	OCc1ncccc1Br	OCc1nc[c]cc1Br + [H]	477.1
acetoxy	CC(=O)Oc1ncccc1Br	CC(=O)Oc1nc[c]cc1Br + [H]	477.8

substituent	molecule	product	bond dissociation enthalpy (kJ/mol)
vinyl	C=CCCC(C)N	C=C[CH]CC(C)N + [H]	355.5
formyl	CC(N)CCC=O	CC(N)C[CH]C=O + [H]	377.8
acetamido	CC(=O)NCCC(C)N	CC(=O)N[CH]CC(C)N + [H]	384.9
benzyl	CC(N)CCCc1ccccc1	CC(N)C[CH]Cc1ccccc1 + [H]	410.8
fluoro	CC(N)CCF	CC(N)C[CH]F + [H]	414.4

substituent	molecule	product	bond dissociation enthalpy (kJ/mol)
carbamoyl	NCc1ccc(C(N)=O)cn1	NCc1ccc(C(N)=O)[c]n1 + [H]	437.1
methoxy	COc1ccc(CN)nc1	COc1[c]nc(CN)cc1 + [H]	442.6
carboxy	NCc1ccc(C(=O)O)cn1	NCc1ccc(C(=O)O)[c]n1 + [H]	452.0
methylsulfonyl	CS(=O)(=O)c1ccc(CN)nc1	CS(=O)(=O)c1[c]nc(CN)cc1 + [H]	452.1
bromo	NCc1ccc(Br)cn1	NCc1ccc(Br)[c]n1 + [H]	453.0